# Tautomers (calculated, gas phase, 298.15 K, ±1.7 kJ/mol)

tautomer A	tautomer B	ΔH (A to B) (kJ/mol)	ΔG (A to B) (kJ/mol)
NCCNC(O)C(N)=O	NCCNC(=O)C(N)O	-15	-16
NCCN=C(O)C(N)O	NCCNC(=O)C(N)O	-57	-58
NCCNC(O)=C(N)O	NCCNC(=O)C(N)O	-121	-124
N=C(O)C(O)NCCN	NCCNC(=O)C(N)O	-58	-63
C=C(O)OCC=CC#N	CC(=O)OCC=CC#N	-110	-111
CC(Cl)C=C(N)O	CC(Cl)CC(N)=O	-93	-95
CC(Cl)CC(=N)O	CC(Cl)CC(N)=O	-50	-51
COCC=CC#CO	COCC=CC=C=O	-131	-127